# Bond lengths and angles (calculated, isolated molecules, atoms numbered as in the SMILES, hydrogens last)

## C1C[C@H]2NC[C@H]3CSC[C@H]3[C@@H]2CN1

bond: length (Å)
C1-C2: 1.528
C2-C3: 1.532
C3-N4: 1.460
N4-C5: 1.455
C5-C6: 1.523
C6-C7: 1.529
C7-S8: 1.825
S8-C9: 1.824
C9-C10: 1.525
C10-C11: 1.530
C11-C12: 1.538
C12-N13: 1.464
N13-C1: 1.457
C11-C3: 1.526
C10-C6: 1.531

angle: value (degrees)
C2-C1-N13: 108.1
C1-C2-C3: 111.2
C2-C3-N4: 109.4
C2-C3-C11: 110.7
N4-C3-C11: 108.9
C3-N4-C5: 112.3
N4-C5-C6: 109.4
C5-C6-C7: 113.1
C5-C6-C10: 111.3
C7-C6-C10: 107.0
C6-C7-S8: 106.8
C7-S8-C9: 94.0
S8-C9-C10: 105.9
C9-C10-C11: 112.8

## C1C[C@H]2NC[C@H]3CSC[C@@H]3[C@H]2CN1

bond: length (Å)
C1-C2: 1.521
C2-C3: 1.533
C3-N4: 1.463
N4-C5: 1.461
C5-C6: 1.516
C6-C7: 1.518
C7-S8: 1.827
S8-C9: 1.828
C9-C10: 1.522
C10-C11: 1.525
C11-C12: 1.525
C12-N13: 1.457
N13-C1: 1.457
C11-C3: 1.536
C10-C6: 1.525

angle: value (degrees)
C2-C1-N13: 108.9
C1-C2-C3: 110.6
C2-C3-N4: 114.9
C2-C3-C11: 111.3
N4-C3-C11: 109.8
C3-N4-C5: 114.6
N4-C5-C6: 108.2
C5-C6-C7: 115.3
C5-C6-C10: 110.2
C7-C6-C10: 106.0
C6-C7-S8: 105.4
C7-S8-C9: 94.2
S8-C9-C10: 105.7
C9-C10-C11: 115.1

## C1C[C@H]2NC[C@H]3CSC[C@@H]3[C@@H]2CN1

bond: length (Å)
C1-C2: 1.523
C2-C3: 1.517
C3-N4: 1.454
N4-C5: 1.473
C5-C6: 1.527
C6-C7: 1.520
C7-S8: 1.826
S8-C9: 1.826
C9-C10: 1.525
C10-C11: 1.546
C11-C12: 1.523
C12-N13: 1.460
N13-C1: 1.459
C11-C3: 1.529
C10-C6: 1.527

angle: value (degrees)
C2-C1-N13: 109.9
C1-C2-C3: 109.0
C2-C3-N4: 112.4
C2-C3-C11: 109.3
N4-C3-C11: 108.5
C3-N4-C5: 113.1
N4-C5-C6: 110.9
C5-C6-C7: 113.4
C5-C6-C10: 111.5
C7-C6-C10: 106.0
C6-C7-S8: 105.9
C7-S8-C9: 94.1
S8-C9-C10: 105.9
C9-C10-C11: 116.8

## C1C[C@H]2NC[C@@H]3CSC[C@H]3[C@H]2CN1

bond: length (Å)
C1-C2: 1.520
C2-C3: 1.524
C3-N4: 1.463
N4-C5: 1.458
C5-C6: 1.523
C6-C7: 1.520
C7-S8: 1.828
S8-C9: 1.828
C9-C10: 1.523
C10-C11: 1.529
C11-C12: 1.526
C12-N13: 1.458
N13-C1: 1.457
C11-C3: 1.545
C10-C6: 1.527

angle: value (degrees)
C2-C1-N13: 108.9
C1-C2-C3: 111.7
C2-C3-N4: 110.0
C2-C3-C11: 110.6
N4-C3-C11: 114.0
C3-N4-C5: 112.9
N4-C5-C6: 112.9
C5-C6-C7: 114.8
C5-C6-C10: 110.1
C7-C6-C10: 105.4
C6-C7-S8: 105.8
C7-S8-C9: 94.1
S8-C9-C10: 105.4
C9-C10-C11: 117.2

## N[C@H](Br)C(=O)OCCO

bond: length (Å)
N1-C2: 1.384
C2-Br3: 2.058
C2-C4: 1.509
C4=O5: 1.203
C4-O6: 1.330
O6-C7: 1.444
C7-C8: 1.512
C8-O9: 1.412

angle: value (degrees)
N1-C2-Br3: 115.3
N1-C2-C4: 111.2
Br3-C2-C4: 100.9
C2-C4-O5: 123.0
C2-C4-O6: 110.8
O5-C4-O6: 126.2
C4-O6-C7: 115.7
O6-C7-C8: 109.3
C7-C8-O9: 111.9

## CN(CC1CCC1)C(=O)CCC(=O)O

bond: length (Å)
C1-N2: 1.450
N2-C3: 1.457
C3-C4: 1.513
C4-C5: 1.547
C5-C6: 1.545
C6-C7: 1.545
N2-C8: 1.358
C8=O9: 1.224
C8-C10: 1.521
C10-C11: 1.515
C11-C12: 1.503
C12=O13: 1.205
C12-O14: 1.345
C7-C4: 1.545

angle: value (degrees)
C1-N2-C3: 117.1
C1-N2-C8: 122.6
C3-N2-C8: 118.7
N2-C3-C4: 112.1
C3-C4-C5: 118.1
C3-C4-C7: 118.1
C5-C4-C7: 88.3
C4-C5-C6: 88.1
C5-C6-C7: 88.4
C6-C7-C4: 88.1
N2-C8-O9: 122.7
N2-C8-C10: 116.9
O9-C8-C10: 120.4
C8-C10-C11: 109.9